Computed conformers (gas phase, atoms numbered as in the SMILES, hydrogens last, machine-learned potential, ±0.4 kJ/mol)

CN(C(=O)c1cccnc1)c1nnc(S(=O)(=O)c2nncs2)o1

{"conformer": "1", "shape": "C1-N2-C3-O4 -10°; N2-C3-C5-C6 -39°; C1-N2-C11-N12 -51°; N13-C14-S15-O16 -10°; C14-S15-C18-N19 74°", "relative_energy_kj_per_mol": 0.00}
{"conformer": "2", "shape": "C1-N2-C3-O4 -15°; N2-C3-C5-C6 -36°; C1-N2-C11-N12 -21°; N13-C14-S15-O16 158°; C14-S15-C18-N19 -19°", "relative_energy_kj_per_mol": 2.10}
{"conformer": "3", "shape": "C1-N2-C3-O4 -6°; N2-C3-C5-C6 -56°; C1-N2-C11-N12 -5°; N13-C14-S15-O16 -119°; C14-S15-C18-N19 -42°", "relative_energy_kj_per_mol": 6.39}
{"conformer": "4", "shape": "C1-N2-C3-O4 12°; N2-C3-C5-C6 -146°; C1-N2-C11-N12 31°; N13-C14-S15-O16 28°; C14-S15-C18-N19 -55°", "relative_energy_kj_per_mol": 7.33}
{"conformer": "5", "shape": "C1-N2-C3-O4 -12°; N2-C3-C5-C6 -39°; C1-N2-C11-N12 -23°; N13-C14-S15-O16 -146°; C14-S15-C18-N19 13°", "relative_energy_kj_per_mol": 9.66}

CO[C@H]1CCS[C@H](C(=O)O)[C@H]1NOC(F)(F)F

{"conformer": "1", "shape": "C1-O2-C3-C4 155°; S6-C7-C8-O9 -91°; C7-C8-O10-H27 -176°; C7-C11-N12-O13 -79°; C11-N12-O13-C14 136°; O2 on C3 equatorial; C8 on C7 axial; N12 on C11 axial; hydrogen bond N12-H···O2 2.20 Å", "relative_energy_kj_per_mol": 0.00}
{"conformer": "2", "shape": "C1-O2-C3-C4 79°; S6-C7-C8-O9 -66°; C7-C8-O10-H27 180°; C7-C11-N12-O13 -174°; C11-N12-O13-C14 122°; O2 on C3 axial; C8 on C7 equatorial; N12 on C11 equatorial", "relative_energy_kj_per_mol": 0.82}
{"conformer": "3", "shape": "C1-O2-C3-C4 79°; S6-C7-C8-O9 89°; C7-C8-O10-H27 177°; C7-C11-N12-O13 -170°; C11-N12-O13-C14 -136°; O2 on C3 axial; C8 on C7 equatorial; N12 on C11 equatorial", "relative_energy_kj_per_mol": 14.66}
{"conformer": "4", "shape": "C1-O2-C3-C4 78°; S6-C7-C8-O9 -89°; C7-C8-O10-H27 -176°; C7-C11-N12-O13 -173°; C11-N12-O13-C14 123°", "relative_energy_kj_per_mol": 15.65}
{"conformer": "5", "shape": "C1-O2-C3-C4 152°; S6-C7-C8-O9 -112°; C7-C8-O10-H27 -177°; C7-C11-N12-O13 -75°; C11-N12-O13-C14 138°", "relative_energy_kj_per_mol": 15.86}

CO[C@H]1CCS[C@@H](C(=O)O)[C@H]1NOC(F)(F)F

{"conformer": "1", "shape": "C1-O2-C3-C4 75°; S6-C7-C8-O9 175°; C7-C8-O10-H27 0°; C7-C11-N12-O13 -60°; C11-N12-O13-C14 -119°; O2 on C3 axial; C8 on C7 axial; N12 on C11 equatorial; hydrogen bond N12-H···O9 2.03 Å", "relative_energy_kj_per_mol": 0.00}
{"conformer": "2", "shape": "C1-O2-C3-C4 72°; S6-C7-C8-O9 5°; C7-C8-O10-H27 179°; C7-C11-N12-O13 -55°; C11-N12-O13-C14 -119°; O2 on C3 axial; C8 on C7 axial; N12 on C11 equatorial", "relative_energy_kj_per_mol": 0.32}
{"conformer": "3", "shape": "C1-O2-C3-C4 79°; S6-C7-C8-O9 -174°; C7-C8-O10-H27 -179°; C7-C11-N12-O13 178°; C11-N12-O13-C14 120°; O2 on C3 axial; C8 on C7 axial; N12 on C11 equatorial; hydrogen bond N12-H···O9 2.16 Å", "relative_energy_kj_per_mol": 4.17}
{"conformer": "4", "shape": "C1-O2-C3-C4 172°; S6-C7-C8-O9 6°; C7-C8-O10-H27 -178°; C7-C11-N12-O13 -67°; C11-N12-O13-C14 -119°; O2 on C3 equatorial; C8 on C7 equatorial; N12 on C11 axial", "relative_energy_kj_per_mol": 10.20}
{"conformer": "5", "shape": "C1-O2-C3-C4 147°; S6-C7-C8-O9 -171°; C7-C8-O10-H27 -179°; C7-C11-N12-O13 -137°; C11-N12-O13-C14 -134°; O2 on C3 axial; C8 on C7 axial; N12 on C11 equatorial", "relative_energy_kj_per_mol": 16.24}

CO[C@H]1CCS[C@@H](C(=O)O)[C@@H]1NOC(F)(F)F

{"conformer": "1", "shape": "C1-O2-C3-C4 158°; S6-C7-C8-O9 173°; C7-C8-O10-H27 1°; C7-C11-N12-O13 64°; C11-N12-O13-C14 120°; O2 on C3 axial; C8 on C7 axial; N12 on C11 axial", "relative_energy_kj_per_mol": 0.00}
{"conformer": "2", "shape": "C1-O2-C3-C4 139°; S6-C7-C8-O9 109°; C7-C8-O10-H27 179°; C7-C11-N12-O13 -38°; C11-N12-O13-C14 -140°; O2 on C3 equatorial; C8 on C7 equatorial; N12 on C11 equatorial; hydrogen bond N12-H···O9 2.22 Å", "relative_energy_kj_per_mol": 12.78}
{"conformer": "3", "shape": "C1-O2-C3-C4 82°; S6-C7-C8-O9 92°; C7-C8-O10-H27 176°; C7-C11-N12-O13 -72°; C11-N12-O13-C14 139°", "relative_energy_kj_per_mol": 15.55}
{"conformer": "4", "shape": "C1-O2-C3-C4 71°; S6-C7-C8-O9 -98°; C7-C8-O10-H27 -177°; C7-C11-N12-O13 70°; C11-N12-O13-C14 -141°", "relative_energy_kj_per_mol": 19.13}
{"conformer": "5", "shape": "C1-O2-C3-C4 82°; S6-C7-C8-O9 150°; C7-C8-O10-H27 9°; C7-C11-N12-O13 -74°; C11-N12-O13-C14 134°", "relative_energy_kj_per_mol": 20.83}

CS(=O)(=O)c1ccc(CCO)cc1C#CCl

{"conformer": "1", "shape": "C1-S2-C5-C6 -113°; C7-C8-C9-C10 -84°; C8-C9-C10-O11 -63°; C9-C10-O11-H26 67°", "relative_energy_kj_per_mol": 0.00}
{"conformer": "2", "shape": "C1-S2-C5-C6 113°; C7-C8-C9-C10 -94°; C8-C9-C10-O11 63°; C9-C10-O11-H26 -64°", "relative_energy_kj_per_mol": 0.58}
{"conformer": "3", "shape": "C1-S2-C5-C6 113°; C7-C8-C9-C10 -84°; C8-C9-C10-O11 -63°; C9-C10-O11-H26 64°", "relative_energy_kj_per_mol": 0.60}
{"conformer": "4", "shape": "C1-S2-C5-C6 -113°; C7-C8-C9-C10 -81°; C8-C9-C10-O11 67°; C9-C10-O11-H26 -171°", "relative_energy_kj_per_mol": 2.42}
{"conformer": "5", "shape": "C1-S2-C5-C6 -113°; C7-C8-C9-C10 -88°; C8-C9-C10-O11 180°; C9-C10-O11-H26 180°", "relative_energy_kj_per_mol": 3.06}

O=C(O[C@H](F)C#C[C@H]1c2nn[nH]c2CC[C@H]1CCO)c1ccns1

{"conformer": "1", "shape": "O1-C2-O3-C4 -2°; C2-O3-C4-F5 -84°; C15-C16-C17-C18 177°; C16-C17-C18-O19 55°; C17-C18-O19-H37 179°", "relative_energy_kj_per_mol": 0.00}
{"conformer": "2", "shape": "O1-C2-O3-C4 -2°; C2-O3-C4-F5 -82°; C15-C16-C17-C18 -67°; C16-C17-C18-O19 -56°; C17-C18-O19-H37 -174°", "relative_energy_kj_per_mol": 6.25}
{"conformer": "3", "shape": "O1-C2-O3-C4 2°; C2-O3-C4-F5 -165°; C15-C16-C17-C18 177°; C16-C17-C18-O19 54°; C17-C18-O19-H37 68°", "relative_energy_kj_per_mol": 7.75}
{"conformer": "4", "shape": "O1-C2-O3-C4 -3°; C2-O3-C4-F5 -85°; C15-C16-C17-C18 179°; C16-C17-C18-O19 62°; C17-C18-O19-H37 -77°", "relative_energy_kj_per_mol": 10.84}
{"conformer": "5", "shape": "O1-C2-O3-C4 -2°; C2-O3-C4-F5 -85°; C15-C16-C17-C18 -61°; C16-C17-C18-O19 78°; C17-C18-O19-H37 176°", "relative_energy_kj_per_mol": 11.54}